Conformers of C[Si](C)(C)c1c(O)cccc1/N=C/c1ncc2ccccc2n1 (calculated, gas phase, atoms numbered as in the SMILES, hydrogens last, ±0.4 kJ/mol)

| conformer | shape | relative energy (kJ/mol) |
| --- | --- | --- |
| 1 | C1-Si2-C5-C6 113°; C5-C6-O7-H33 -179°; C10-C11-N12-C13 42°; N12-C13-C14-N15 -5° | 0.00 |
| 2 | C1-Si2-C5-C6 -4°; C5-C6-O7-H33 -180°; C10-C11-N12-C13 40°; N12-C13-C14-N15 173° | 1.95 |
| 3 | C1-Si2-C5-C6 -176°; C5-C6-O7-H33 -178°; C10-C11-N12-C13 54°; N12-C13-C14-N15 3° | 2.97 |
| 4 | C1-Si2-C5-C6 54°; C5-C6-O7-H33 179°; C10-C11-N12-C13 -52°; N12-C13-C14-N15 177° | 5.18 |